Relaxed molecules, calculated positions (Å). Atoms in the order of the SMILES, hydrogens last

N#C[C@@H]1CC[C@@H](c2ccncc2)C1=O

24
N#C[C@@H]1CC[C@@H](c2ccncc2)C1=O
N -4.853 0.351 0.524
C -3.774 -0.063 0.517
C -2.408 -0.562 0.554
C -1.729 -0.512 1.926
C -0.242 -0.532 1.568
C -0.133 0.428 0.385
C 1.089 0.344 -0.488
C 2.119 -0.556 -0.236
C 3.227 -0.571 -1.079
N 3.371 0.231 -2.132
C 2.377 1.093 -2.367
C 1.235 1.191 -1.586
C -1.455 0.229 -0.368
O -1.726 0.611 -1.471
H -2.401 -1.589 0.174
H -2.029 -1.335 2.568
H -1.988 0.422 2.426
H 0.042 -1.539 1.259
H 0.395 -0.245 2.402
H -0.208 1.453 0.770
H 2.086 -1.235 0.602
H 4.037 -1.264 -0.893
H 2.504 1.742 -3.224
H 0.467 1.909 -1.836

O=C(O)[C@@H](O)C(=O)C[C@H]1CO1

19
O=C(O)[C@@H](O)C(=O)C[C@H]1CO1
O 0.922 1.803 -1.428
C 1.209 0.690 -1.771
O 2.133 0.422 -2.689
C 0.536 -0.564 -1.192
O 1.012 -1.717 -1.833
C 0.799 -0.666 0.309
O 1.425 -1.623 0.712
C 0.198 0.373 1.212
C -1.219 -0.033 1.540
C -2.303 0.945 1.531
O -2.140 0.022 0.448
H 2.144 -0.545 -2.789
H -0.542 -0.441 -1.334
H 1.417 -2.250 -1.131
H 0.790 0.417 2.126
H 0.196 1.338 0.709
H -1.324 -0.920 2.155
H -2.074 1.974 1.286
H -3.180 0.776 2.142

O=C(/C=C/c1ccco1)Cc1ccncc1

27
O=C(/C=C/c1ccco1)Cc1ccncc1
O 0.438 -1.957 2.124
C 0.779 -1.390 1.105
C 0.634 0.068 0.912
C 0.120 0.835 1.888
C -0.063 2.253 1.812
C -0.597 3.148 2.696
C -0.527 4.428 2.070
C 0.043 4.215 0.857
O 0.333 2.903 0.679
C 1.359 -2.163 -0.069
C 0.389 -2.160 -1.220
C 0.635 -1.458 -2.394
C -0.314 -1.477 -3.410
N -1.471 -2.137 -3.331
C -1.703 -2.807 -2.198
C -0.820 -2.848 -1.128
H 0.943 0.499 -0.031
H -0.187 0.358 2.811
H -0.990 2.910 3.669
H -0.855 5.373 2.463
H 0.300 4.867 0.041
H 2.297 -1.700 -0.376
H 1.555 -3.178 0.269
H 1.556 -0.904 -2.525
H -0.136 -0.938 -4.331
H -2.645 -3.338 -2.147
H -1.070 -3.405 -0.235

CS(=O)(=O)/C=C/[C@@H]1C[C@H]1[N+](=O)[O-]

21
CS(=O)(=O)/C=C/[C@@H]1C[C@H]1[N+](=O)[O-]
C 2.509 -1.355 2.235
S 1.169 -0.244 2.531
O 1.656 0.813 3.365
O 0.030 -1.019 2.929
C 0.844 0.439 0.949
C -0.317 0.188 0.344
C -0.715 0.787 -0.934
C -2.167 1.077 -1.201
C -1.514 -0.073 -1.888
N -1.199 0.078 -3.311
O -1.228 -0.939 -3.986
O -0.926 1.195 -3.722
H 2.781 -1.756 3.209
H 3.342 -0.801 1.811
H 2.176 -2.148 1.572
H 1.601 1.107 0.560
H -1.016 -0.479 0.839
H -0.013 1.453 -1.415
H -2.884 0.830 -0.434
H -2.378 1.942 -1.809
H -1.753 -1.094 -1.645